Calculated geometry (gas phase, Å, at the energy minimum):

22
C5H12N2O2Si
H 1.050 -0.799 -2.449
H -0.251 -1.671 -1.644
H -0.433 0.045 -2.019
H -2.862 -0.657 0.319
N -1.369 0.755 0.838
H 2.254 1.672 0.867
O -3.169 2.522 -0.101
C 0.275 -0.716 -1.687
C 1.807 1.413 -0.094
H 1.755 -2.559 0.565
H 1.066 2.175 -0.334
C -2.470 0.353 0.404
H -0.817 -1.230 1.375
H 0.037 0.096 2.193
Si 1.016 -0.269 -0.036
O -4.530 0.854 -0.428
C -0.392 -0.227 1.243
H 3.074 -1.633 -0.146
H 2.593 1.452 -0.849
N -3.460 1.344 -0.079
H 2.605 -1.349 1.527
C 2.221 -1.574 0.532

Structure: C[Si](C)(C)C/N=C/[N+](=O)[O-]

22
C5H12N2O2Si
H 0.862 -3.209 1.392
H 0.615 -0.319 -2.091
H 0.335 2.294 2.008
N -0.146 -1.415 1.377
H 1.633 1.115 1.821
H -1.913 2.487 -0.115
C 0.202 -2.514 0.892
O -0.818 -2.413 -1.226
H 1.632 2.589 0.851
C -1.208 2.089 -0.845
H 1.774 0.975 -1.763
Si 0.019 0.939 -0.041
C 1.167 0.194 -1.304
H -1.544 0.056 1.614
N -0.245 -3.113 -0.405
C -1.013 -0.429 0.793
H -1.778 1.576 -1.620
H 1.850 -0.525 -0.847
C 0.994 1.816 1.282
H -1.729 -0.826 0.075
O 0.011 -4.301 -0.536
H -0.699 2.934 -1.310

Structure: C[Si](C)(C)C/N=C\[N+](=O)[O-]